Conformers, calculated (isolated molecules, atoms numbered as in the SMILES, hydrogens last, from a machine-learned potential, ±0.004 eV)

O=COCCc1ccc(F)cc1:

| conformer | shape | ΔE (eV) |
| --- | --- | --- |
| 1 | O1-C2-O3-C4 0°; C2-O3-C4-C5 -82°; O3-C4-C5-C6 -179°; C4-C5-C6-C7 93° | 0.000 |
| 2 | O1-C2-O3-C4 0°; C2-O3-C4-C5 -179°; O3-C4-C5-C6 -180°; C4-C5-C6-C7 89° | 0.022 |
| 3 | O1-C2-O3-C4 1°; C2-O3-C4-C5 176°; O3-C4-C5-C6 -65°; C4-C5-C6-C7 -83° | 0.023 |
| 4 | O1-C2-O3-C4 0°; C2-O3-C4-C5 79°; O3-C4-C5-C6 58°; C4-C5-C6-C7 82° | 0.026 |

O=COCCc1ccc([N+](=O)[O-])cc1:

| conformer | shape | ΔE (eV) |
| --- | --- | --- |
| 1 | O1-C2-O3-C4 0°; C2-O3-C4-C5 81°; O3-C4-C5-C6 180°; C4-C5-C6-C7 -93°; C8-C9-N10-O11 1° | 0.000 |
| 2 | O1-C2-O3-C4 0°; C2-O3-C4-C5 -177°; O3-C4-C5-C6 66°; C4-C5-C6-C7 -90°; C8-C9-N10-O11 0° | 0.017 |
| 3 | O1-C2-O3-C4 -1°; C2-O3-C4-C5 80°; O3-C4-C5-C6 58°; C4-C5-C6-C7 -101°; C8-C9-N10-O11 2° | 0.018 |
| 4 | O1-C2-O3-C4 2°; C2-O3-C4-C5 106°; O3-C4-C5-C6 -62°; C4-C5-C6-C7 -81°; C8-C9-N10-O11 180° | 0.025 |
| 5 | O1-C2-O3-C4 0°; C2-O3-C4-C5 -180°; O3-C4-C5-C6 -180°; C4-C5-C6-C7 89°; C8-C9-N10-O11 -180° | 0.027 |

C=CS(=O)(=O)CCC(=C)C:

| conformer | shape | ΔE (eV) |
| --- | --- | --- |
| 1 | C1-C2-S3-O4 -135°; C2-S3-C6-C7 75°; S3-C6-C7-C8 -72°; C6-C7-C8-C9 122° | 0.000 |
| 2 | C1-C2-S3-O4 2°; C2-S3-C6-C7 68°; S3-C6-C7-C8 -180°; C6-C7-C8-C9 112° | 0.002 |
| 3 | C1-C2-S3-O4 133°; C2-S3-C6-C7 -177°; S3-C6-C7-C8 180°; C6-C7-C8-C9 -112° | 0.013 |
| 4 | C1-C2-S3-O4 1°; C2-S3-C6-C7 -178°; S3-C6-C7-C8 176°; C6-C7-C8-C9 107° | 0.015 |
| 5 | C1-C2-S3-O4 4°; C2-S3-C6-C7 -63°; S3-C6-C7-C8 -176°; C6-C7-C8-C9 -111° | 0.020 |

C=CS(=O)(=O)CCC(C)=O:

| conformer | shape | ΔE (eV) |
| --- | --- | --- |
| 1 | C1-C2-S3-O4 2°; C2-S3-C6-C7 107°; S3-C6-C7-C8 -68°; C6-C7-C8-C9 159° | 0.000 |
| 2 | C1-C2-S3-O4 133°; C2-S3-C6-C7 -178°; S3-C6-C7-C8 180°; C6-C7-C8-C9 -179° | 0.011 |
| 3 | C1-C2-S3-O4 134°; C2-S3-C6-C7 -159°; S3-C6-C7-C8 82°; C6-C7-C8-C9 -143° | 0.027 |
| 4 | C1-C2-S3-O4 132°; C2-S3-C6-C7 71°; S3-C6-C7-C8 -179°; C6-C7-C8-C9 -173° | 0.037 |
| 5 | C1-C2-S3-O4 1°; C2-S3-C6-C7 -76°; S3-C6-C7-C8 -79°; C6-C7-C8-C9 141° | 0.060 |